A distorted molecule: calculated forces (eV/Å, ±0.009) and positions (Å); atoms in the order of the SMILES, hydrogens last

**C#CCC/C(F)=N/C**

Energy above the relaxed shape: 8.11 eV

Forces:
C1 -4.49 0.32 2.74
C2 3.97 0.31 -1.70
C3 -5.25 -5.50 -4.62
C4 -0.98 0.08 8.13
C5 11.32 0.83 -4.34
F6 -2.54 2.34 -0.68
N7 -15.79 -2.54 7.06
C8 4.14 -15.80 -8.25
H9 2.36 -0.34 -1.85
H10 -0.07 2.96 -0.86
H11 0.55 -0.91 3.25
H12 -1.84 2.04 -0.78
H13 0.98 1.01 -3.14
H14 0.54 -0.58 1.76
H15 -1.09 3.91 0.13
H16 8.20 11.87 3.15

Positions:
C1 -3.88 -1.01 0.76
C2 -2.70 -0.89 0.60
C3 -1.26 -0.87 0.05
C4 -0.53 0.26 0.39
C5 0.78 0.39 0.13
F6 1.76 -0.93 0.64
N7 1.53 1.20 -0.65
C8 2.74 1.19 -0.82
H9 -4.88 -0.95 1.35
H10 -0.88 -1.98 0.33
H11 -1.45 -0.78 -1.22
H12 -0.89 1.22 0.34
H13 -0.65 0.08 1.75
H14 2.75 1.30 -2.04
H15 3.29 -0.02 -0.69
H16 3.21 1.91 -0.72